Distorted molecules: calculated positions (Å) and forces (eV/Å, ±0.009); atoms in the order of the SMILES, hydrogens last

## CC(C)/C=C\[C@@H](O)B(O)O

Energy above the relaxed shape: 0.957 eV

| atom | x (Å) | y (Å) | z (Å) | Fx (eV/Å) | Fy (eV/Å) | Fz (eV/Å) |
| --- | --- | --- | --- | --- | --- | --- |
| C1 | 2.171 | -0.940 | 0.190 | -5.297 | -4.324 | -2.876 |
| C2 | 1.357 | 0.197 | 0.633 | 0.451 | 1.582 | 0.814 |
| C3 | 2.387 | 1.112 | 1.290 | -0.292 | 0.852 | 0.414 |
| C4 | 0.663 | 0.909 | -0.490 | 0.136 | -0.162 | -0.097 |
| C5 | -0.644 | 0.909 | -0.766 | -0.005 | -0.034 | 0.058 |
| C6 | -1.726 | 0.207 | 0.000 | 0.019 | 0.016 | -0.015 |
| O7 | -2.896 | 1.039 | 0.107 | 0.006 | -0.009 | -0.001 |
| B8 | -2.202 | -1.118 | -0.735 | 0.044 | -0.059 | -0.008 |
| O9 | -1.332 | -2.156 | -0.850 | -0.049 | 0.035 | 0.008 |
| O10 | -3.457 | -1.208 | -1.240 | -0.035 | 0.035 | 0.003 |
| H11 | 1.281 | -1.751 | -0.316 | 2.307 | 1.891 | 1.200 |
| H12 | 2.554 | -1.590 | 0.907 | 1.160 | -0.458 | 1.464 |
| H13 | 2.746 | -0.830 | -0.674 | 1.399 | 0.715 | -0.937 |
| H14 | 0.622 | -0.095 | 1.386 | 0.119 | -0.187 | -0.076 |
| H15 | 2.896 | 0.597 | 2.104 | -0.028 | -0.005 | -0.020 |
| H16 | 3.141 | 1.419 | 0.563 | -0.028 | -0.012 | -0.015 |
| H17 | 1.921 | 2.011 | 1.692 | 0.085 | 0.126 | 0.072 |
| H18 | 1.320 | 1.447 | -1.168 | -0.006 | -0.001 | 0.004 |
| H19 | -0.993 | 1.440 | -1.646 | 0.003 | 0.018 | 0.017 |
| H20 | -1.367 | -0.055 | 1.000 | -0.009 | -0.006 | -0.006 |
| H21 | -2.629 | 1.892 | 0.453 | 0.000 | 0.010 | 0.004 |
| H22 | -1.726 | -2.902 | -1.308 | 0.002 | 0.001 | -0.003 |
| H23 | -3.940 | -0.397 | -1.046 | 0.014 | -0.024 | -0.007 |

## C[Si](C)(C)[C@@H](NCN)C(=O)O

Energy above the relaxed shape: 1.035 eV

| atom | x (Å) | y (Å) | z (Å) | Fx (eV/Å) | Fy (eV/Å) | Fz (eV/Å) |
| --- | --- | --- | --- | --- | --- | --- |
| C1 | -0.934 | 2.331 | -0.574 | -1.462 | -1.662 | -0.054 |
| Si2 | -0.433 | 0.606 | -1.179 | 0.960 | -0.087 | -0.015 |
| C3 | -1.866 | -0.433 | -1.589 | -1.121 | -0.133 | -1.933 |
| C4 | 0.718 | 0.681 | -2.631 | 1.097 | 3.015 | -0.011 |
| C5 | 0.522 | -0.348 | 0.198 | -0.635 | 3.511 | 1.381 |
| N6 | -0.191 | -0.147 | 1.510 | 3.584 | -3.012 | 0.655 |
| C7 | 0.816 | 0.022 | 2.658 | -1.883 | -1.987 | 0.149 |
| N8 | 1.541 | -1.170 | 2.974 | 1.377 | -0.488 | -0.910 |
| C9 | 0.641 | -1.744 | -0.160 | -1.429 | -0.671 | 1.934 |
| O10 | 1.351 | -2.136 | -1.010 | 1.704 | -1.047 | -2.085 |
| O11 | -0.173 | -2.570 | 0.533 | -1.528 | 1.703 | 1.813 |
| H12 | -1.743 | 2.155 | 0.199 | 0.782 | 0.594 | -0.818 |
| H13 | -1.344 | 2.870 | -1.444 | 0.103 | -0.022 | 0.525 |
| H14 | -0.103 | 2.837 | -0.148 | 0.590 | 0.633 | 0.366 |
| H15 | -2.541 | -0.542 | -0.768 | -0.457 | -0.227 | 0.599 |
| H16 | -2.461 | 0.057 | -2.413 | 0.486 | -0.334 | 0.730 |
| H17 | -1.614 | -1.433 | -1.996 | 0.078 | 0.516 | 0.442 |
| H18 | 1.635 | 1.393 | -2.368 | -1.828 | -1.334 | -0.514 |
| H19 | 1.156 | -0.267 | -2.867 | -0.022 | -0.548 | -0.384 |
| H20 | 0.180 | 1.189 | -3.496 | 0.779 | -0.866 | 0.794 |
| H21 | 1.491 | 0.213 | 0.232 | -0.337 | -0.878 | -0.145 |
| H22 | -0.701 | 0.646 | 1.555 | -2.210 | 3.067 | -0.378 |
| H23 | 0.225 | 0.285 | 3.547 | 0.024 | 0.049 | -0.339 |
| H24 | 1.522 | 0.780 | 2.494 | 0.852 | 1.223 | -0.628 |
| H25 | 2.253 | -1.442 | 2.253 | -1.123 | 0.514 | 0.964 |
| H26 | 0.949 | -1.971 | 3.129 | -0.125 | 0.023 | -0.021 |
| H27 | -0.688 | -1.931 | 1.235 | 1.745 | -1.554 | -2.117 |

## C[S@@](=O)\C=C/C=C/C=C/S

Energy above the relaxed shape: 2.775 eV

| atom | x (Å) | y (Å) | z (Å) | Fx (eV/Å) | Fy (eV/Å) | Fz (eV/Å) |
| --- | --- | --- | --- | --- | --- | --- |
| C1 | 0.879 | 3.850 | -1.043 | 2.621 | -3.046 | 3.630 |
| S2 | 1.000 | 2.163 | -1.900 | -3.074 | 2.165 | -0.171 |
| O3 | 1.892 | 1.302 | -1.158 | 1.110 | -0.587 | 0.878 |
| C4 | -0.783 | 1.803 | -1.399 | 5.097 | -6.212 | 3.782 |
| C5 | -1.064 | 0.608 | -0.626 | -2.922 | 5.481 | -4.210 |
| C6 | -0.181 | -0.297 | -0.114 | 1.869 | -4.285 | 1.324 |
| C7 | -0.681 | -1.439 | 0.452 | -4.844 | -0.523 | 2.223 |
| C8 | -0.010 | -2.553 | 1.136 | 1.768 | 3.308 | -2.154 |
| C9 | -0.565 | -3.590 | 1.748 | 3.572 | -0.160 | 0.027 |
| S10 | 0.328 | -4.906 | 2.482 | 2.423 | 0.882 | -0.300 |
| H11 | 0.072 | 4.384 | -1.339 | -2.396 | 1.572 | -1.461 |
| H12 | 0.622 | 3.548 | 0.112 | 1.093 | 0.803 | -2.694 |
| H13 | 1.844 | 4.395 | -1.160 | -0.791 | -0.475 | 0.224 |
| H14 | -1.495 | 2.329 | -1.804 | -3.675 | 2.872 | -2.198 |
| H15 | -2.221 | 0.435 | -0.673 | 2.299 | -0.105 | 0.798 |
| H16 | 0.912 | -0.379 | -0.254 | -0.762 | 1.066 | -0.073 |
| H17 | -1.907 | -1.459 | 0.681 | 3.028 | 0.135 | -0.963 |
| H18 | 1.062 | -2.245 | 1.000 | -0.456 | -1.642 | 0.769 |
| H19 | -1.566 | -3.670 | 1.835 | -3.204 | -0.358 | 0.180 |
| H20 | 1.722 | -4.388 | 2.236 | -2.756 | -0.889 | 0.389 |